Heats of reaction, calculated (isolated molecules, 298.15 K, ±0.7 kcal/mol)

reaction: type | reaction enthalpy (kcal/mol)
- CC(=O)c1nc([N+](=O)[O-])c[nH]1 + [H][H] → CC(O)c1nc([N+](=O)[O-])c[nH]1: hydrogenation of the C=O bond | -12.5
- CC(=O)c1nc([N+](=O)[O-])c[nH]1 + C → CC + O=Cc1nc([N+](=O)[O-])c[nH]1: exchange of groups with methane | 11.7
- CC(=O)c1nc([N+](=O)[O-])c[nH]1 + ClCl → O=C(CCl)c1nc([N+](=O)[O-])c[nH]1 + Cl: chlorination of a saturated carbon | -22.9
- CC(=O)c1nc([N+](=O)[O-])c[nH]1 + 3 [H][H] → CC(=O)c1nc(N)c[nH]1 + 2 O: reduction of the nitro group with hydrogen | -112.7
- CC(=O)c1ncc[nH]1 + O[N+](=O)[O-] → CC(=O)c1ncc([N+](=O)[O-])[nH]1 + O: nitration of the aromatic ring with nitric acid | -25.7
- CC(=O)c1ncc[nH]1 + ClCl → CC(=O)c1nc(Cl)c[nH]1 + Cl: chlorination of the aromatic ring | -27.3
- CC(=O)c1ncc[nH]1 + C#N → CC(O)(C#N)c1ncc[nH]1: addition of hydrogen cyanide to the carbonyl group | -5.2
- CC(=O)c1ncc[nH]1 + O → CC(O)(O)c1ncc[nH]1: hydration of the carbonyl group | -1.5
- CC(C)(C)c1c[nH]c(Br)n1 + ClCl → CC(C)(CCl)c1c[nH]c(Br)n1 + Cl: chlorination of a saturated carbon | -29.2
- CC(C)(C)c1c[nH]c(Br)n1 + O[N+](=O)[O-] → CC(C)(C)c1nc(Br)[nH]c1[N+](=O)[O-] + O: nitration of the aromatic ring with nitric acid | -25.5
- CC(C)(C)c1c[nH]c(Br)n1 + Cl → CC(C)(C)c1c[nH]c(Cl)n1 + Br: exchange of bromine for chlorine | 0.8
- CC(C)(C)c1c[nH]c(Br)n1 + C → CC(C)C + Cc1c[nH]c(Br)n1: exchange of groups with methane | 5.2
- CC(C)(C)c1c[nH]c(C#N)n1 + C → C#N + Cc1nc(C(C)(C)C)c[nH]1: exchange of groups with methane | 3.9
- CC(C)(C)c1c[nH]c(C#N)n1 + O → CC(C)(C)c1c[nH]c(C(N)=O)n1: addition of water to the C≡N bond | -27.1
- CC(C)(C)c1c[nH]c(C#N)n1 + O[N+](=O)[O-] → CC(C)(C)c1nc(C#N)[nH]c1[N+](=O)[O-] + O: nitration of the aromatic ring with nitric acid | -23.3
- CC(C)(C)c1c[nH]c(C#N)n1 + ClCl → CC(C)(CCl)c1c[nH]c(C#N)n1 + Cl: chlorination of a saturated carbon | -29.0
- CC(C)(C)c1c[nH]c(C(=O)O)n1 + ClCl → CC(C)(C)c1nc(C(=O)O)[nH]c1Cl + Cl: chlorination of the aromatic ring | -24.1
- CC(C)(C)c1c[nH]c(C(=O)O)n1 + O[N+](=O)[O-] → CC(C)(C)c1nc(C(=O)O)[nH]c1[N+](=O)[O-] + O: nitration of the aromatic ring with nitric acid | -23.3
- CC(C)(C)c1c[nH]c(C(=O)O)n1 + C → CC(C)C + Cc1c[nH]c(C(=O)O)n1: exchange of groups with methane | 5.0
- CC(C)(C)c1c[nH]c(C(=O)O)n1 + CN → CNC(=O)c1nc(C(C)(C)C)c[nH]1 + O: condensation of the acid with methylamine | -10.4
- CC(C)(C)c1c[nH]c(C(C)(C)C)n1 + C → CC(C)C + Cc1c[nH]c(C(C)(C)C)n1: exchange of groups with methane | 5.7
- CC(C)(C)c1c[nH]c(C(C)(C)C)n1 + ClCl → CC(C)(C)c1nc(C(C)(C)CCl)c[nH]1 + Cl: chlorination of a saturated carbon | -29.4
- CC(C)(C)c1c[nH]c(C(C)(C)C)n1 + C → CC + CC(C)c1nc(C(C)(C)C)c[nH]1: exchange of groups with methane | 5.2
- CC(C)(C)c1c[nH]c(C(C)(C)C)n1 + ClCl → CC(C)(C)c1c[nH]c(C(C)(C)CCl)n1 + Cl: chlorination of a saturated carbon | -29.2
- CC(C)(C)c1c[nH]c(C(N)=O)n1 + ClCl → CC(C)(CCl)c1c[nH]c(C(N)=O)n1 + Cl: chlorination of a saturated carbon | -29.0
- CC(C)(C)c1c[nH]c(C(N)=O)n1 + O[N+](=O)[O-] → CC(C)(C)c1nc(C(N)=O)[nH]c1[N+](=O)[O-] + O: nitration of the aromatic ring with nitric acid | -24.6
- CC(C)(C)c1c[nH]c(C(N)=O)n1 + O → CC(C)(C)c1c[nH]c(C(=O)O)n1 + N: hydrolysis of the C(=O)-N bond | 4.5
- CC(C)(C)c1c[nH]c(C(N)=O)n1 + C → Cc1nc(C(C)(C)C)c[nH]1 + NC=O: exchange of groups with methane | 12.8
- CC(C)(C)c1c[nH]c(C2CC2)n1 + O[N+](=O)[O-] → CC(C)(C)c1nc(C2CC2)[nH]c1[N+](=O)[O-] + O: nitration of the aromatic ring with nitric acid | -28.4
- CC(C)(C)c1c[nH]c(C2CC2)n1 + ClCl → CC(C)(C)c1c[nH]c(C2(Cl)CC2)n1 + Cl: chlorination of a saturated carbon | -29.5
- CC(C)(C)c1c[nH]c(C2CC2)n1 + ClCl → CC(C)(C)c1c[nH]c(C2CC2Cl)n1 + Cl: chlorination of a saturated carbon | -28.4
- CC(C)(C)c1c[nH]c(C2CC2)n1 + ClCl → CC(C)(C)c1nc(C2CC2)[nH]c1Cl + Cl: chlorination of the aromatic ring | -24.8
- CC(C)(C)c1c[nH]c(C=O)n1 + ClCl → CC(C)(C)c1nc(C=O)[nH]c1Cl + Cl: chlorination of the aromatic ring | -24.6
- CC(C)(C)c1c[nH]c(C=O)n1 + O[N+](=O)[O-] → CC(C)(C)c1nc(C=O)[nH]c1[N+](=O)[O-] + O: nitration of the aromatic ring with nitric acid | -23.8
- CC(C)(C)c1c[nH]c(C=O)n1 + ClCl → CC(C)(CCl)c1c[nH]c(C=O)n1 + Cl: chlorination of a saturated carbon | -29.1
- CC(C)(C)c1c[nH]c(C=O)n1 + O → CC(C)(C)c1c[nH]c(C(O)O)n1: hydration of the carbonyl group | -3.2
- CC(C)(C)c1c[nH]c(CN)n1 + ClCl → CC(C)(C)c1c[nH]c(C(N)Cl)n1 + Cl: chlorination of a saturated carbon | -30.9
- CC(C)(C)c1c[nH]c(CN)n1 + O[N+](=O)[O-] → CC(C)(C)c1nc(CN)[nH]c1[N+](=O)[O-] + O: nitration of the aromatic ring with nitric acid | -27.7
- CC(C)(C)c1c[nH]c(CN)n1 + C → CC + CC(C)c1c[nH]c(CN)n1: exchange of groups with methane | 5.4
- CC(C)(C)c1c[nH]c(CN)n1 + C → CC(C)C + Cc1c[nH]c(CN)n1: exchange of groups with methane | 5.2
- CC(C)(C)c1c[nH]c(Cc2ccccc2)n1 + C → CC(C)C + Cc1c[nH]c(Cc2ccccc2)n1: exchange of groups with methane | 5.2
- CC(C)(C)c1c[nH]c(Cc2ccccc2)n1 + ClCl → CC(C)(C)c1nc(Cc2ccccc2)[nH]c1Cl + Cl: chlorination of the aromatic ring | -24.9
- CC(C)(C)c1c[nH]c(Cc2ccccc2)n1 + ClCl → CC(C)(C)c1c[nH]c(C(Cl)c2ccccc2)n1 + Cl: chlorination of a saturated carbon | -27.5
- CC(C)(C)c1c[nH]c(Cc2ccccc2)n1 + O[N+](=O)[O-] → CC(C)(C)c1c[nH]c(Cc2ccc([N+](=O)[O-])cc2)n1 + O: nitration of the aromatic ring with nitric acid | -30.4
- CC(C)(C)c1c[nH]c(N)n1 + C → CC(C)C + Cc1c[nH]c(N)n1: exchange of groups with methane | 5.1
- CC(C)(C)c1c[nH]c(N)n1 + O[N+](=O)[O-] → CC(C)(C)c1nc(N)[nH]c1[N+](=O)[O-] + O: nitration of the aromatic ring with nitric acid | -29.1
- CC(C)(C)c1c[nH]c(N)n1 + C → CC + CC(C)c1c[nH]c(N)n1: exchange of groups with methane | 5.4
- CC(C)(C)c1c[nH]c(N)n1 + ClCl → CC(C)(C)c1nc(N)[nH]c1Cl + Cl: chlorination of the aromatic ring | -24.9